Conformers (computed, gas phase, atoms numbered as in the SMILES, hydrogens last, machine-learned potential, ±0.004 eV)

**CC(=O)Oc1cccc(C=O)c1**

conformer  shape                                                   relative energy (eV)
1          C1-C2-O4-C5 -179°; C2-O4-C5-C6 61°; C8-C9-C10-O11 180°  0.000
2          C1-C2-O4-C5 180°; C2-O4-C5-C6 127°; C8-C9-C10-O11 0°    0.007
3          C1-C2-O4-C5 1°; C2-O4-C5-C6 -96°; C8-C9-C10-O11 179°    0.193

**C[C@@H](CC(C)(C)C)OS(=O)(=O)O**

conformer  shape                                                                                         relative energy (eV)
1          C1-C2-C3-C4 -171°; C2-C3-C4-C5 -74°; C1-C2-O8-S9 90°; C2-O8-S9-O10 -37°; O8-S9-O12-H28 86°    0.000
2          C1-C2-C3-C4 -169°; C2-C3-C4-C5 -68°; C1-C2-O8-S9 96°; C2-O8-S9-O10 -69°; O8-S9-O12-H28 87°    0.025
3          C1-C2-C3-C4 -169°; C2-C3-C4-C5 172°; C1-C2-O8-S9 95°; C2-O8-S9-O10 68°; O8-S9-O12-H28 -85°    0.027
4          C1-C2-C3-C4 -167°; C2-C3-C4-C5 -66°; C1-C2-O8-S9 104°; C2-O8-S9-O10 177°; O8-S9-O12-H28 140°  0.031
5          C1-C2-C3-C4 -103°; C2-C3-C4-C5 -67°; C1-C2-O8-S9 146°; C2-O8-S9-O10 -30°; O8-S9-O12-H28 87°   0.042

**C#Cc1cccc2cc(CN)[nH]c12**

conformer  shape                                    relative energy (eV)
1          C8-C9-C10-N11 143°; C9-C10-N11-H21 172°  0.000
2          C8-C9-C10-N11 105°; C9-C10-N11-H21 -55°  0.083
3          C8-C9-C10-N11 18°; C9-C10-N11-H21 66°    0.103

**COC(=O)[C@@H](CC(N)=O)c1nnon1**

conformer  shape                                                                                                                   relative energy (eV)
1          C1-O2-C3-O4 0°; O2-C3-C5-C6 -177°; C3-C5-C6-C7 -68°; C5-C6-C7-N8 148°; C6-C7-N8-H21 -173°                               0.000
2          C1-O2-C3-O4 0°; O2-C3-C5-C6 177°; C3-C5-C6-C7 -67°; C5-C6-C7-N8 149°; C6-C7-N8-H21 -174°                                0.026
3          C1-O2-C3-O4 0°; O2-C3-C5-C6 77°; C3-C5-C6-C7 -171°; C5-C6-C7-N8 -151°; C6-C7-N8-H21 20°                                 0.041
4          C1-O2-C3-O4 0°; O2-C3-C5-C6 -159°; C3-C5-C6-C7 -165°; C5-C6-C7-N8 -156°; C6-C7-N8-H21 5°                                0.041
5          C1-O2-C3-O4 -4°; O2-C3-C5-C6 174°; C3-C5-C6-C7 80°; C5-C6-C7-N8 -88°; C6-C7-N8-H21 18°; hydrogen bond N8-H···O4 2.12 Å  0.057

**COc1ncc(OC(=O)[C@@H]2C[C@@H](C)CCCN[C@H]2C)[nH]1**

conformer  shape                                                                                                   relative energy (eV)
1          C1-O2-C3-N4 0°; C5-C6-O7-C8 163°; C6-O7-C8-O9 1°; O7-C8-C10-C11 -88°; hydrogen bond N20-H···O9 2.12 Å   0.000
2          C1-O2-C3-N4 -1°; C5-C6-O7-C8 167°; C6-O7-C8-O9 0°; O7-C8-C10-C11 -81°; hydrogen bond N20-H···O9 2.10 Å  0.001
3          C1-O2-C3-N4 0°; C5-C6-O7-C8 166°; C6-O7-C8-O9 3°; O7-C8-C10-C11 66°; hydrogen bond N20-H···O9 2.10 Å    0.033
4          C1-O2-C3-N4 -1°; C5-C6-O7-C8 -1°; C6-O7-C8-O9 -3°; O7-C8-C10-C11 -81°                                   0.044
5          C1-O2-C3-N4 0°; C5-C6-O7-C8 1°; C6-O7-C8-O9 0°; O7-C8-C10-C11 -114°                                     0.084

**COc1ncc(OC(=O)[C@@H]2C[C@H](C)CCCN[C@@H]2C)[nH]1**

conformer  shape                                                                                                    relative energy (eV)
1          C1-O2-C3-N4 1°; C5-C6-O7-C8 -173°; C6-O7-C8-O9 0°; O7-C8-C10-C11 -169°; hydrogen bond N20-H···O9 2.08 Å  0.000
2          C1-O2-C3-N4 1°; C5-C6-O7-C8 3°; C6-O7-C8-O9 3°; O7-C8-C10-C11 -169°                                      0.028
3          C1-O2-C3-N4 -1°; C5-C6-O7-C8 -169°; C6-O7-C8-O9 -3°; O7-C8-C10-C11 57°; hydrogen bond N20-H···O9 2.08 Å  0.044
4          C1-O2-C3-N4 0°; C5-C6-O7-C8 179°; C6-O7-C8-O9 -1°; O7-C8-C10-C11 57°; hydrogen bond N20-H···O9 2.07 Å    0.045
5          C1-O2-C3-N4 -1°; C5-C6-O7-C8 178°; C6-O7-C8-O9 -1°; O7-C8-C10-C11 24°; hydrogen bond N20-H···O9 2.07 Å   0.056